## Bonds broken and formed, calculated (gas phase, 298.15 K, bond dissociation enthalpies in kJ/mol, ±2 kJ/mol)

CC(=O)COC(=O)C(N)OC(C)=O + F -> CC(=O)OC(N)F + CC(=O)COC=O; broken C-C in CC(=O)COC(=O)C(N)OC(C)=O 372.1, F-H in F 570.3; formed C-F in CC(=O)OC(N)F 494.0, C-H in CC(=O)COC=O 419.6; ΔH 942.4 - 913.6 = 28.8 kJ/mol